Bonds broken and formed, computed (gas phase, 298.15 K, bond dissociation enthalpies in kcal/mol, from a machine-learned potential, ±0.5 kcal/mol)

CP(C)CCN + chloromethane, CCl → methane, C + CP(C)C(Cl)CN
Broken: H-C in CP(C)CCN 95.6, C-Cl in chloromethane, CCl 83.6
Formed: H-C in methane, C 104.7, C-Cl in CP(C)C(Cl)CN 81.6
ΔH = 179.2 - 186.3 = -7.1 kcal/mol